Calculated tautomeric equilibria (isolated molecules, 298.15 K, ±1.5 to 4 kJ/mol)

| tautomer A | tautomer B | ΔH (A to B) (kJ/mol) | ΔG (A to B) (kJ/mol) |
| --- | --- | --- | --- |
| NC(=O)C1CCc2nc(CCO)cnc21 | N=C(O)C1CCc2nc(CCO)cnc21 | 54 | 55 |
| NC(=O)C1CCc2nc(CCO)cnc21 | N=C(O)C1=C2NC=C(CCO)N=C2CC1 | 97 | 95 |
| NC(=O)C1CCc2nc(CCO)cnc21 | N=C(O)C1CCC2=C1N=CC(=CCO)N2 | 150 | 146 |
| NC(=O)C1CNCN1 | NC(O)=C1CNCN1 | 108 | 107 |
| NC(=O)C1CNCN1 | N=C(O)C1CNCN1 | 52 | 54 |
| NC(=O)C1CNNC1 | NC(O)=C1CNNC1 | 102 | 102 |
| NC(=O)C1CNNC1 | N=C(O)C1CNNC1 | 49 | 52 |
| NC(=O)C1CNOC1 | N=C(O)C1CNOC1 | 53 | 57 |
| NC(=O)C1CNOC1 | NC(O)=C1CNOC1 | 105 | 103 |
| NC(=O)C1Cc2cccc(CO)c2C1 | NC(O)=C1Cc2cccc(CO)c2C1 | 92 | 92 |
| NC(=O)C1Cc2cccc(CO)c2C1 | N=C(O)C1Cc2cccc(CO)c2C1 | 49 | 51 |
| NC(=O)C1OCCC1NC(=O)c1cc2c(o1)NCCC2 | N=C(O)C1OCCC1NC(=O)C1=CC2CCCN=C2O1 | 94 | 92 |
| NC(=O)C1OCCC1NC(=O)c1cc2c(o1)NCCC2 | N=C(O)C1OCCC1NC(=O)C1C=C2CCCN=C2O1 | 66 | 68 |
| NC(=O)C1OCCC1NC(=O)c1cc2c(o1)NCCC2 | NC(=O)C1OCCC1N=C(O)c1cc2c(o1)NCCC2 | 44 | 47 |
| NC(=O)C1OCCC1NC(=O)c1cc2c(o1)NCCC2 | NC(=O)C1OCCC1N=C(O)C1C=C2CCCN=C2O1 | 57 | 61 |
| NC(=O)C1OCCC1S | N=C(O)C1OCCC1S | 55 | 57 |
| NC(=O)C1OCCC1S | NC(O)=C1OCCC1S | 99 | 99 |
| NC(=O)C=CC1OCc2nncnc2O1 | N=C(O)C=CC1OCc2nncnc2O1 | 46 | 47 |